## Computed effects of one substituent (gas phase, 298.15 K, ±2 kJ/mol)

### Bond dissociation enthalpy

substituent: molecule; product; bond dissociation enthalpy (kJ/mol)
H: COc1ccncn1; COc1[c]cncn1 + [H]; 483.8
isopropyl: COc1ccnc(C(C)C)n1; COc1[c]cnc(C(C)C)n1 + [H]; 485.0
methyl: COc1ccnc(C)n1; COc1[c]cnc(C)n1 + [H]; 485.6
aminomethyl: COc1ccnc(CN)n1; COc1[c]cnc(CN)n1 + [H]; 485.9
cyclopropyl: COc1ccnc(C2CC2)n1; COc1[c]cnc(C2CC2)n1 + [H]; 486.2
trifluoromethyl: COc1ccnc(C(F)(F)F)n1; COc1[c]cnc(C(F)(F)F)n1 + [H]; 486.3
methylsulfinyl: COc1ccnc(S(C)=O)n1; COc1[c]cnc(S(C)=O)n1 + [H]; 486.5
methylsulfonyl: COc1ccnc(S(C)(=O)=O)n1; COc1[c]cnc(S(C)(=O)=O)n1 + [H]; 486.9
cyano: COc1ccnc(C#N)n1; COc1[c]cnc(C#N)n1 + [H]; 487.3
carboxy: COc1ccnc(C(=O)O)n1; COc1[c]cnc(C(=O)O)n1 + [H]; 487.6
carboxymethyl: COc1ccnc(CC(=O)O)n1; COc1[c]cnc(CC(=O)O)n1 + [H]; 488.8
chloro: COc1ccnc(Cl)n1; COc1[c]cnc(Cl)n1 + [H]; 489.0
nitro: COc1ccnc([N+](=O)[O-])n1; COc1[c]cnc([N+](=O)[O-])n1 + [H]; 489.8
methoxy: COc1ccnc(OC)n1; COc1[c]cnc(OC)n1 + [H]; 490.6
amino: COc1ccnc(N)n1; COc1[c]cnc(N)n1 + [H]; 490.6

tert-butyl: CC(CN(C)C)CC(C)(C)C; [CH2]C(CN(C)C)CC(C)(C)C + [H]; 423.7
benzyl: CC(CCc1ccccc1)CN(C)C; [CH2]C(CCc1ccccc1)CN(C)C + [H]; 424.4
aminomethyl: CC(CCN)CN(C)C; [CH2]C(CCN)CN(C)C + [H]; 424.5
methyl: CCC(C)CN(C)C; [CH2]C(CC)CN(C)C + [H]; 424.5
ethyl: CCCC(C)CN(C)C; [CH2]C(CCC)CN(C)C + [H]; 424.6
isopropyl: CC(C)CC(C)CN(C)C; [CH2]C(CC(C)C)CN(C)C + [H]; 424.8
H: CC(C)CN(C)C; [CH2]C(C)CN(C)C + [H]; 425.1
dimethylamino: CC(CN(C)C)CN(C)C; [CH2]C(CN(C)C)CN(C)C + [H]; 425.3
hydroxymethyl: CC(CCO)CN(C)C; [CH2]C(CCO)CN(C)C + [H]; 425.7
acetyl: CC(=O)CC(C)CN(C)C; [CH2]C(CC(C)=O)CN(C)C + [H]; 425.8
hydroxy: CC(CO)CN(C)C; [CH2]C(CO)CN(C)C + [H]; 425.9
methylthio: CSCC(C)CN(C)C; [CH2]C(CSC)CN(C)C + [H]; 426.2
methoxy: COCC(C)CN(C)C; [CH2]C(COC)CN(C)C + [H]; 426.3
phenyl: CC(Cc1ccccc1)CN(C)C; [CH2]C(Cc1ccccc1)CN(C)C + [H]; 426.3
methoxycarbonyl: COC(=O)CC(C)CN(C)C; [CH2]C(CC(=O)OC)CN(C)C + [H]; 426.3
cyclopropyl: CC(CC1CC1)CN(C)C; [CH2]C(CC1CC1)CN(C)C + [H]; 426.3
acetoxy: CC(=O)OCC(C)CN(C)C; [CH2]C(COC(C)=O)CN(C)C + [H]; 426.5
acetamido: CC(=O)NCC(C)CN(C)C; [CH2]C(CNC(C)=O)CN(C)C + [H]; 426.5
vinyl: C=CCC(C)CN(C)C; [CH2]C(CC=C)CN(C)C + [H]; 426.7
ethynyl: C#CCC(C)CN(C)C; C#CCC([CH2])CN(C)C + [H]; 426.7
trifluoromethyl: CC(CN(C)C)CC(F)(F)F; [CH2]C(CN(C)C)CC(F)(F)F + [H]; 426.8
carboxy: CC(CC(=O)O)CN(C)C; [CH2]C(CC(=O)O)CN(C)C + [H]; 427.0
formyl: CC(CC=O)CN(C)C; [CH2]C(CC=O)CN(C)C + [H]; 427.0
bromo: CC(CBr)CN(C)C; [CH2]C(CBr)CN(C)C + [H]; 427.2
fluoro: CC(CF)CN(C)C; [CH2]C(CF)CN(C)C + [H]; 427.2
amino: CC(CN)CN(C)C; [CH2]C(CN)CN(C)C + [H]; 427.3
methylsulfonyl: CC(CN(C)C)CS(C)(=O)=O; [CH2]C(CN(C)C)CS(C)(=O)=O + [H]; 427.4
chloro: CC(CCl)CN(C)C; [CH2]C(CCl)CN(C)C + [H]; 427.5
mercapto: CC(CS)CN(C)C; [CH2]C(CS)CN(C)C + [H]; 427.9
cyano: CC(CC#N)CN(C)C; [CH2]C(CC#N)CN(C)C + [H]; 428.8
nitro: CC(CN(C)C)C[N+](=O)[O-]; [CH2]C(CN(C)C)C[N+](=O)[O-] + [H]; 429.5
carbamoyl: CC(CC(N)=O)CN(C)C; [CH2]C(CC(N)=O)CN(C)C + [H]; 429.8

### Proton affinity

substituent: molecule; product; proton affinity (kJ/mol)
nitro: O=C(O)CNC(=O)OC[N+](=O)[O-]; O=C(O)CNC(=[OH+])OC[N+](=O)[O-]; 826.9
fluoro: O=C(O)CNC(=O)OCF; O=C(O)CNC(=[OH+])OCF; 834.2
bromo: O=C(O)CNC(=O)OCBr; O=C(O)CNC(=[OH+])OCBr; 839.2
mercapto: O=C(O)CNC(=O)OCS; O=C(O)CNC(=[OH+])OCS; 841.6
cyano: N#CCOC(=O)NCC(=O)O; N#CCOC(=[OH+])NCC(=O)O; 844.2
trifluoromethyl: O=C(O)CNC(=O)OCC(F)(F)F; O=C(O)CNC(=[OH+])OCC(F)(F)F; 850.5
chloro: O=C(O)CNC(=O)OCCl; O=C(O)CNC(=[OH+])OCCl; 860.4
hydroxy: O=C(O)CNC(=O)OCO; O=C(O)CNC(=[OH+])OCO; 863.1
methylsulfonyl: CS(=O)(=O)COC(=O)NCC(=O)O; CS(=O)(=O)COC(=[OH+])NCC(=O)O; 866.0
isopropyl: CC(C)COC(=O)NCC(=O)O; CC(C)COC(=[OH+])NCC(=O)O; 869.3
ethynyl: C#CCOC(=O)NCC(=O)O; C#CCOC(=[OH+])NCC(=O)O; 876.1
formyl: O=CCOC(=O)NCC(=O)O; O=CCOC(=[OH+])NCC(=O)O; 876.3
carboxy: O=C(O)CNC(=O)OCC(=O)O; O=C(O)CNC(=[OH+])OCC(=O)O; 876.7
H: COC(=O)NCC(=O)O; COC(=[OH+])NCC(=O)O; 879.1
methylthio: CSCOC(=O)NCC(=O)O; CSCOC(=[OH+])NCC(=O)O; 883.2
acetyl: CC(=O)COC(=O)NCC(=O)O; CC(=O)COC(=[OH+])NCC(=O)O; 887.0
vinyl: C=CCOC(=O)NCC(=O)O; C=CCOC(=[OH+])NCC(=O)O; 887.2
methyl: CCOC(=O)NCC(=O)O; CCOC(=[OH+])NCC(=O)O; 887.6
benzyl: O=C(O)CNC(=O)OCCc1ccccc1; O=C(O)CNC(=[OH+])OCCc1ccccc1; 888.9
ethyl: CCCOC(=O)NCC(=O)O; CCCOC(=[OH+])NCC(=O)O; 889.8
methoxycarbonyl: COC(=O)COC(=O)NCC(=O)O; COC(=O)COC(=[OH+])NCC(=O)O; 889.9
methoxy: COCOC(=O)NCC(=O)O; COCOC(=[OH+])NCC(=O)O; 890.2
tert-butyl: CC(C)(C)COC(=O)NCC(=O)O; CC(C)(C)COC(=[OH+])NCC(=O)O; 891.9
cyclopropyl: O=C(O)CNC(=O)OCC1CC1; O=C(O)CNC(=[OH+])OCC1CC1; 894.0
acetoxy: CC(=O)OCOC(=O)NCC(=O)O; CC(=O)OCOC(=[OH+])NCC(=O)O; 895.8
phenyl: O=C(O)CNC(=O)OCc1ccccc1; O=C(O)CNC(=[OH+])OCc1ccccc1; 896.4
hydroxymethyl: O=C(O)CNC(=O)OCCO; O=C(O)CNC(=[OH+])OCCO; 904.5
amino: NCOC(=O)NCC(=O)O; NCOC(=[OH+])NCC(=O)O; 906.9
carbamoyl: NC(=O)COC(=O)NCC(=O)O; NC(=O)COC(=[OH+])NCC(=O)O; 907.7
acetamido: CC(=O)NCOC(=O)NCC(=O)O; CC(=O)NCOC(=[OH+])NCC(=O)O; 927.8